Bond lengths and angles, computed (gas phase, atoms numbered as in the SMILES, hydrogens last):

COC(=O)N1CC[C@H](c2ccccc2)CC1=O

bond	length (Å)
C1-O2	1.431
O2-C3	1.326
C3=O4	1.207
C3-N5	1.400
N5-C6	1.473
C6-C7	1.513
C7-C8	1.523
C8-C9	1.508
C9:C10	1.397
C10:C11	1.389
C11:C12	1.392
C12:C13	1.389
C13:C14	1.392
C8-C15	1.527
C15-C16	1.514
C16=O17	1.207
C16-N5	1.406
C14:C9	1.393

angle	value (degrees)
C1-O2-C3	113.9
O2-C3-O4	124.8
O2-C3-N5	112.7
O4-C3-N5	122.4
C3-N5-C6	113.8
C3-N5-C16	122.2
C6-N5-C16	120.9
N5-C6-C7	112.0
C6-C7-C8	110.4
C7-C8-C9	113.2
C7-C8-C15	108.0
C9-C8-C15	111.6
C8-C9-C10	121.1
C8-C9-C14	120.4

C=Cc1[nH]cc(NS(=O)(=O)/C(=N\O)n2nnnc2[N+](=O)[O-])c1CN

bond	length (Å)
C1=C2	1.339
C2-C3	1.447
C3:N4	1.370
N4:C5	1.365
C5:C6	1.373
C6-N7	1.415
N7-S8	1.600
S8=O9	1.418
S8=O10	1.425
S8-C11	1.812
C11=N12	1.272
N12-O13	1.375
C11-N14	1.415
N14:N15	1.357
N15:N16	1.286
N16:N17	1.363
N17:C18	1.298
C18-N19	1.445
N19=O20	1.213
N19-O21	1.225
C6:C22	1.419
C22-C23	1.492
C23-N24	1.472
C22:C3	1.385
C18:N14	1.342

angle	value (degrees)
C1-C2-C3	126.1
C2-C3-N4	123.3
C2-C3-C22	129.5
N4-C3-C22	107.2
C3-N4-C5	110.9
N4-C5-C6	106.7
C5-C6-N7	127.8
C5-C6-C22	108.6
N7-C6-C22	123.6
C6-N7-S8	122.7
N7-S8-O9	108.0
N7-S8-O10	108.6
N7-S8-C11	107.9
O9-S8-O10	123.0

CC(=O)N(C/C=N/O)[C@]1(Br)CCC[C@@H](CO)CCS1

bond	length (Å)
C1-C2	1.505
C2=O3	1.219
C2-N4	1.397
N4-C5	1.479
C5-C6	1.501
C6=N7	1.274
N7-O8	1.395
N4-C9	1.441
C9-Br10	2.023
C9-C11	1.533
C11-C12	1.533
C12-C13	1.532
C13-C14	1.528
C14-C15	1.517
C15-O16	1.433
C14-C17	1.536
C17-C18	1.533
C18-S19	1.816
S19-C9	1.829

angle	value (degrees)
C1-C2-O3	119.2
C1-C2-N4	122.3
O3-C2-N4	118.5
C2-N4-C5	112.6
C2-N4-C9	125.7
C5-N4-C9	121.3
N4-C5-C6	110.1
C5-C6-N7	118.5
C6-N7-O8	111.8
N4-C9-Br10	111.3
N4-C9-C11	112.3
N4-C9-S19	113.2
Br10-C9-C11	103.6
Br10-C9-S19	102.0

CC(=O)N(C/C=N\O)[C@]1(Br)CCC[C@H](CO)CCS1

bond	length (Å)
C1-C2	1.513
C2=O3	1.211
C2-N4	1.399
N4-C5	1.465
C5-C6	1.501
C6=N7	1.274
N7-O8	1.406
N4-C9	1.440
C9-Br10	2.013
C9-C11	1.532
C11-C12	1.540
C12-C13	1.529
C13-C14	1.528
C14-C15	1.526
C15-O16	1.422
C14-C17	1.527
C17-C18	1.531
C18-S19	1.820
S19-C9	1.831

angle	value (degrees)
C1-C2-O3	120.6
C1-C2-N4	115.6
O3-C2-N4	123.8
C2-N4-C5	116.6
C2-N4-C9	122.5
C5-N4-C9	118.2
N4-C5-C6	112.6
C5-C6-N7	125.0
C6-N7-O8	110.5
N4-C9-Br10	110.0
N4-C9-C11	116.0
N4-C9-S19	111.7
Br10-C9-C11	105.6
Br10-C9-S19	100.3

CC(=O)N(C/C=N\O)[C@]1(Br)CCC[C@@H](CO)CCS1

bond	length (Å)
C1-C2	1.514
C2=O3	1.211
C2-N4	1.398
N4-C5	1.467
C5-C6	1.498
C6=N7	1.274
N7-O8	1.404
N4-C9	1.450
C9-Br10	2.006
C9-C11	1.526
C11-C12	1.528
C12-C13	1.533
C13-C14	1.537
C14-C15	1.519
C15-O16	1.421
C14-C17	1.528
C17-C18	1.523
C18-S19	1.823
S19-C9	1.821

angle	value (degrees)
C1-C2-O3	120.0
C1-C2-N4	115.8
O3-C2-N4	124.2
C2-N4-C5	116.3
C2-N4-C9	122.6
C5-N4-C9	116.6
N4-C5-C6	112.9
C5-C6-N7	125.0
C6-N7-O8	110.1
N4-C9-Br10	108.4
N4-C9-C11	114.1
N4-C9-S19	110.3
Br10-C9-C11	108.5
Br10-C9-S19	102.0

CP(C)[C@H]1CCCC[C@H]1[C@H](N)O

bond	length (Å)
C1-P2	1.840
P2-C3	1.840
P2-C4	1.876
C4-C5	1.534
C5-C6	1.525
C6-C7	1.524
C7-C8	1.526
C8-C9	1.529
C9-C10	1.524
C10-N11	1.448
C10-O12	1.416
C9-C4	1.543

angle	value (degrees)
C1-P2-C3	96.7
C1-P2-C4	100.8
C3-P2-C4	100.5
P2-C4-C5	112.0
P2-C4-C9	112.4
C5-C4-C9	108.2
C4-C5-C6	112.2
C5-C6-C7	110.3
C6-C7-C8	111.4
C7-C8-C9	111.6
C8-C9-C10	111.6
C8-C9-C4	111.2
C10-C9-C4	113.1
C9-C10-N11	115.7